**Calculated conformers (isolated molecules, atoms numbered as in the SMILES, hydrogens last, machine-learned potential, ±0.1 kcal/mol)**

C=Cc1ccco1

conformer	shape	energy above the lowest (kcal/mol)
1	C1-C2-C3-C4 180°	0.00
2	C1-C2-C3-C4 0°	1.26

CC(=O)Nc1cccc(OC(C)=O)n1

conformer	shape	energy above the lowest (kcal/mol)
1	C1-C2-N4-C5 176°; C2-N4-C5-C6 0°; C8-C9-O10-C11 -105°; C9-O10-C11-C12 -175°	0.00
2	C1-C2-N4-C5 177°; C2-N4-C5-C6 2°; C8-C9-O10-C11 107°; C9-O10-C11-C12 174°	0.01
3	C1-C2-N4-C5 -178°; C2-N4-C5-C6 -2°; C8-C9-O10-C11 131°; C9-O10-C11-C12 -20°	2.98
4	C1-C2-N4-C5 -178°; C2-N4-C5-C6 2°; C8-C9-O10-C11 -130°; C9-O10-C11-C12 19°	3.00

CC(=O)O[C@H]1C[C@H]1O

conformer	shape	energy above the lowest (kcal/mol)
1	C1-C2-O4-C5 -179°; C2-O4-C5-C6 -136°; C6-C7-O8-H16 142°; hydrogen bond O8-H···O3 2.26 Å	0.00
2	C1-C2-O4-C5 -178°; C2-O4-C5-C6 92°; C6-C7-O8-H16 80°	2.16
3	C1-C2-O4-C5 -179°; C2-O4-C5-C6 91°; C6-C7-O8-H16 -71°	3.57
4	C1-C2-O4-C5 175°; C2-O4-C5-C6 -30°; C6-C7-O8-H16 30°; hydrogen bond O8-H···O3 1.88 Å	4.66
5	C1-C2-O4-C5 7°; C2-O4-C5-C6 81°; C6-C7-O8-H16 76°	6.82

CC(=O)O[C@H]1C[C@@H]1O

conformer	shape	energy above the lowest (kcal/mol)
1	C1-C2-O4-C5 180°; C2-O4-C5-C6 -151°; C6-C7-O8-H16 -142°	0.00
2	C1-C2-O4-C5 -179°; C2-O4-C5-C6 89°; C6-C7-O8-H16 72°	1.35
3	C1-C2-O4-C5 -179°; C2-O4-C5-C6 94°; C6-C7-O8-H16 72°	1.37
4	C1-C2-O4-C5 -178°; C2-O4-C5-C6 92°; C6-C7-O8-H16 -147°	1.37
5	C1-C2-O4-C5 179°; C2-O4-C5-C6 -167°; C6-C7-O8-H16 71°	1.77

CC(=O)N[C@H]1CC[C@H](CN)C[C@H]1Cl

conformer	shape	energy above the lowest (kcal/mol)
1	C1-C2-N4-C5 -175°; C2-N4-C5-C6 84°; C7-C8-C9-N10 176°; C8-C9-N10-H26 175°; N4 on C5 equatorial; C9 on C8 equatorial; Cl13 on C12 axial	0.00
2	C1-C2-N4-C5 171°; C2-N4-C5-C6 158°; C7-C8-C9-N10 176°; C8-C9-N10-H26 -67°; N4 on C5 equatorial; C9 on C8 equatorial; Cl13 on C12 axial	0.15
3	C1-C2-N4-C5 -177°; C2-N4-C5-C6 85°; C7-C8-C9-N10 -62°; C8-C9-N10-H26 -165°; N4 on C5 equatorial; C9 on C8 equatorial; Cl13 on C12 axial	0.28
4	C1-C2-N4-C5 -177°; C2-N4-C5-C6 86°; C7-C8-C9-N10 174°; C8-C9-N10-H26 -55°; N4 on C5 equatorial; C9 on C8 equatorial; Cl13 on C12 axial	0.56
5	C1-C2-N4-C5 -12°; C2-N4-C5-C6 146°; C7-C8-C9-N10 63°; C8-C9-N10-H26 -174°; N4 on C5 equatorial; C9 on C8 equatorial; Cl13 on C12 axial	4.24

CC(=O)N[C@H]1CC[C@@H](CN)C[C@@H]1Cl

conformer	shape	energy above the lowest (kcal/mol)
1	C1-C2-N4-C5 180°; C2-N4-C5-C6 162°; C7-C8-C9-N10 64°; C8-C9-N10-H26 81°; N4 on C5 axial; C9 on C8 equatorial; Cl13 on C12 axial	0.00
2	C1-C2-N4-C5 -177°; C2-N4-C5-C6 160°; C7-C8-C9-N10 -61°; C8-C9-N10-H26 76°; N4 on C5 axial; C9 on C8 equatorial; Cl13 on C12 axial	0.82
3	C1-C2-N4-C5 -174°; C2-N4-C5-C6 84°; C7-C8-C9-N10 60°; C8-C9-N10-H26 162°; N4 on C5 axial; C9 on C8 equatorial; Cl13 on C12 axial	1.07
4	C1-C2-N4-C5 -178°; C2-N4-C5-C6 86°; C7-C8-C9-N10 -177°; C8-C9-N10-H26 67°; N4 on C5 axial; C9 on C8 equatorial; Cl13 on C12 axial	1.40
5	C1-C2-N4-C5 -177°; C2-N4-C5-C6 87°; C7-C8-C9-N10 62°; C8-C9-N10-H26 -58°; N4 on C5 axial; C9 on C8 equatorial; Cl13 on C12 axial	2.59